**Effects of one substituent, calculated (gas phase, 298.15 K, ±0.5 kcal/mol)**

Bond dissociation enthalpy:

substituent,molecule,product,bond dissociation enthalpy (kcal/mol)
4-chlorophenyl,Nc1ccc(C=C=CCc2ccc(Cl)cc2)cc1,[CH]=C=Cc1ccc(N)cc1 + [CH2]c1ccc(Cl)cc1,60.7
H,CC=C=Cc1ccc(N)cc1,[CH3] + [CH]=C=Cc1ccc(N)cc1,72.7
tert-butyl,CC(C)(C)CC=C=Cc1ccc(N)cc1,[CH2]C(C)(C)C + [CH]=C=Cc1ccc(N)cc1,73.3
fluoro,Nc1ccc(C=C=CCF)cc1,[CH]=C=Cc1ccc(N)cc1 + [CH2]F,73.6
cyanomethyl,N#CCCC=C=Cc1ccc(N)cc1,[CH2]CC#N + [CH]=C=Cc1ccc(N)cc1,74.3
trifluoromethyl,Nc1ccc(C=C=CCC(F)(F)F)cc1,[CH]=C=Cc1ccc(N)cc1 + [CH2]C(F)(F)F,75.5

Deprotonation enthalpy:

substituent,molecule,product,deprotonation enthalpy (kcal/mol)
bromo,OC(CF)CBr,[O-]C(CF)CBr,359.0
acetyl,CC(=O)CC(O)CF,CC(=O)CC([O-])CF,359.5
formyl,O=CCC(O)CF,O=CCC([O-])CF,359.6
isopropyl,CC(C)CC(O)CF,CC(C)CC([O-])CF,367.0
dimethylamino,CN(C)CC(O)CF,CN(C)CC([O-])CF,367.2
cyclopropyl,OC(CF)CC1CC1,[O-]C(CF)CC1CC1,367.4
aminomethyl,NCCC(O)CF,NCCC([O-])CF,368.2
H,CC(O)CF,CC([O-])CF,370.0

Proton affinity:

substituent,molecule,product,proton affinity (kcal/mol)
trifluoromethyl,O=C(OCC(F)(F)F)c1ccccc1,[OH+]=C(OCC(F)(F)F)c1ccccc1,194.7
chloro,O=C(OCCl)c1ccccc1,[OH+]=C(OCCl)c1ccccc1,198.1
mercapto,O=C(OCS)c1ccccc1,[OH+]=C(OCS)c1ccccc1,201.1
formyl,O=CCOC(=O)c1ccccc1,O=CCOC(=[OH+])c1ccccc1,203.2
ethyl,CCCOC(=O)c1ccccc1,CCCOC(=[OH+])c1ccccc1,205.4
vinyl,C=CCOC(=O)c1ccccc1,C=CCOC(=[OH+])c1ccccc1,205.6
amino,NCOC(=O)c1ccccc1,NCOC(=[OH+])c1ccccc1,210.8
hydroxymethyl,O=C(OCCO)c1ccccc1,OCCOC(=[OH+])c1ccccc1,212.8